**Vibrations, calculated (gas phase, harmonic)**

CS[C@@H]1CCNC[C@@](N)(F)[C@H]1/N=C\c1ccccc1N(C)C, C16H25FN4S:

Frequencies (harmonic, cm-1): 28, 40, 42, 57, 80, 92, 104, 115, 126, 148, 158, 188, 190, 216, 227, 239, 270, 279, 310, 320, 328, 339, 347, 370, 378, 389, 430, 434, 450, 462, 480, 505, 544, 565, 570, 572, 604, 637, 677, 721, 736, 742, 763, 778, 781, 818, 859, 860, 874, 890, 909, 928, 953, 971, 975, 977, 982, 986, 1009, 1019, 1048, 1057, 1074, 1077, 1084, 1110, 1116, 1125, 1166, 1176, 1184, 1191, 1192, 1214, 1221, 1235, 1245, 1251, 1287, 1307, 1311, 1320, 1329, 1334, 1354, 1362, 1364, 1386, 1398, 1403, 1412, 1433, 1449, 1474, 1476, 1486, 1488, 1490, 1493, 1498, 1505, 1506, 1508, 1516, 1525, 1534, 1617, 1646, 1659, 1680, 2961, 2961, 2963, 2988, 3038, 3052, 3062, 3077, 3078, 3081, 3096, 3097, 3097, 3103, 3124, 3132, 3139, 3155, 3181, 3192, 3204, 3213, 3500, 3571, 3590
Zero-point energy: 1057.6 kJ/mol
Entropy at 298.15 K (vibrations below 60 cm^-1 counted as 60): 641.9 J/(mol K)
Rotational constants (GHz): 0.392, 0.192, 0.162

CS[C@@H]1CCNC[C@](N)(F)[C@@H]1/N=C\c1ccccc1N(C)C, C16H25FN4S:

Frequencies (harmonic, cm-1): 35, 49, 64, 79, 87, 93, 116, 117, 125, 130, 167, 174, 188, 211, 223, 243, 262, 292, 309, 322, 327, 336, 344, 358, 379, 399, 414, 435, 449, 462, 480, 509, 522, 527, 561, 570, 616, 641, 678, 722, 732, 746, 769, 779, 793, 820, 835, 848, 861, 880, 919, 928, 954, 962, 969, 974, 977, 991, 994, 996, 1054, 1062, 1072, 1080, 1081, 1120, 1123, 1128, 1165, 1176, 1183, 1189, 1196, 1205, 1210, 1236, 1242, 1254, 1287, 1307, 1311, 1322, 1334, 1353, 1357, 1362, 1372, 1389, 1395, 1407, 1412, 1435, 1446, 1470, 1472, 1481, 1484, 1488, 1490, 1492, 1501, 1502, 1506, 1520, 1527, 1536, 1618, 1642, 1662, 1693, 2966, 2981, 3025, 3027, 3036, 3038, 3042, 3074, 3074, 3074, 3077, 3092, 3098, 3111, 3120, 3127, 3138, 3169, 3178, 3187, 3208, 3219, 3502, 3529, 3593
Zero-point energy: 1057.3 kJ/mol
Entropy at 298.15 K (vibrations below 60 cm^-1 counted as 60): 638.0 J/(mol K)
Rotational constants (GHz): 0.394, 0.242, 0.186

CS[C@@H]1CCNC[C@@H]1S(=O)(=O)c1c(O)c(NN)cc(Br)c1F, C12H17BrFN3O3S2:

Frequencies (harmonic, cm-1): 20, 32, 39, 46, 89, 100, 115, 126, 133, 147, 156, 160, 179, 188, 200, 234, 252, 264, 269, 279, 284, 311, 322, 347, 372, 389, 394, 408, 434, 473, 496, 519, 528, 543, 591, 608, 657, 669, 692, 715, 718, 726, 745, 751, 766, 795, 816, 862, 896, 908, 914, 946, 968, 969, 977, 989, 1032, 1050, 1058, 1102, 1116, 1128, 1150, 1165, 1197, 1220, 1240, 1250, 1254, 1276, 1285, 1321, 1324, 1333, 1345, 1352, 1361, 1372, 1376, 1386, 1402, 1409, 1456, 1474, 1479, 1486, 1491, 1496, 1504, 1522, 1530, 1637, 1659, 1688, 3006, 3014, 3042, 3047, 3050, 3076, 3078, 3105, 3132, 3138, 3148, 3233, 3476, 3492, 3514, 3558, 3594
Zero-point energy: 790.5 kJ/mol
Entropy at 298.15 K (vibrations below 60 cm^-1 counted as 60): 651.9 J/(mol K)
Rotational constants (GHz): 0.265, 0.155, 0.126

CS[C@@H]1CCNC[C@H]1S(=O)(=O)c1c(O)c(NN)cc(Br)c1F, C12H17BrFN3O3S2:

Frequencies (harmonic, cm-1): 24, 35, 49, 80, 90, 99, 106, 129, 132, 144, 149, 181, 188, 197, 231, 237, 245, 252, 266, 277, 286, 320, 344, 350, 370, 383, 390, 395, 413, 441, 472, 499, 523, 547, 566, 598, 650, 662, 690, 702, 711, 718, 750, 756, 764, 799, 820, 864, 901, 904, 912, 948, 966, 975, 984, 1009, 1016, 1055, 1057, 1110, 1120, 1139, 1150, 1157, 1186, 1220, 1237, 1252, 1258, 1282, 1287, 1313, 1322, 1334, 1344, 1355, 1363, 1370, 1377, 1380, 1399, 1413, 1458, 1478, 1482, 1491, 1497, 1500, 1502, 1523, 1533, 1638, 1659, 1689, 3028, 3032, 3034, 3045, 3048, 3091, 3092, 3099, 3140, 3144, 3148, 3233, 3475, 3497, 3513, 3565, 3593
Zero-point energy: 790.8 kJ/mol
Entropy at 298.15 K (vibrations below 60 cm^-1 counted as 60): 649.5 J/(mol K)
Rotational constants (GHz): 0.256, 0.163, 0.125